Conformers (computed, gas phase, atoms numbered as in the SMILES, hydrogens last, ±0.1 kcal/mol)

CC(=O)[C@]1(N)C[C@@H]2CC[C@H](C)C[C@@H]2C1:

conformer	shape	energy above the lowest (kcal/mol)
1	C1-C2-C4-N5 173°; C2-C4-N5-H18 -55°; C6 on C7 axial; C11 on C10 equatorial; C14 on C13 equatorial	0.00
2	C1-C2-C4-N5 -33°; C2-C4-N5-H18 -74°; C6 on C7 axial; C11 on C10 equatorial; C14 on C13 equatorial	0.52
3	C1-C2-C4-N5 -43°; C2-C4-N5-H18 62°; C6 on C7 axial; C11 on C10 equatorial; C14 on C13 equatorial	0.81
4	C1-C2-C4-N5 39°; C2-C4-N5-H18 -167°; C6 on C7 axial; C11 on C10 equatorial; C14 on C13 equatorial	1.09
5	C1-C2-C4-N5 -34°; C2-C4-N5-H18 -167°; C6 on C7 axial; C11 on C10 equatorial; C14 on C13 equatorial	1.36

C=C[C@H](Br)S/C=C\C(F)(F)F:

conformer	shape	energy above the lowest (kcal/mol)
1	C1-C2-C3-Br4 -116°; C2-C3-S5-C6 -177°; C3-S5-C6-C7 175°; C6-C7-C8-F9 0°	0.00
2	C1-C2-C3-Br4 -121°; C2-C3-S5-C6 -64°; C3-S5-C6-C7 -177°; C6-C7-C8-F9 -2°	0.37
3	C1-C2-C3-Br4 6°; C2-C3-S5-C6 60°; C3-S5-C6-C7 -178°; C6-C7-C8-F9 176°	0.81
4	C1-C2-C3-Br4 121°; C2-C3-S5-C6 -172°; C3-S5-C6-C7 175°; C6-C7-C8-F9 126°	0.88

C=C[C@H](O)OC/C=C\SC:

conformer	shape	energy above the lowest (kcal/mol)
1	C1-C2-C3-O4 125°; C2-C3-O4-H15 -55°; C2-C3-O5-C6 -167°; C3-O5-C6-C7 76°; O5-C6-C7-C8 -126°	0.00
2	C1-C2-C3-O4 -17°; C2-C3-O4-H15 -55°; C2-C3-O5-C6 -170°; C3-O5-C6-C7 172°; O5-C6-C7-C8 143°	0.14
3	C1-C2-C3-O4 -15°; C2-C3-O4-H15 -54°; C2-C3-O5-C6 -169°; C3-O5-C6-C7 -176°; O5-C6-C7-C8 -139°	0.15
4	C1-C2-C3-O4 123°; C2-C3-O4-H15 -54°; C2-C3-O5-C6 -172°; C3-O5-C6-C7 172°; O5-C6-C7-C8 142°	0.21
5	C1-C2-C3-O4 -110°; C2-C3-O4-H15 -55°; C2-C3-O5-C6 -171°; C3-O5-C6-C7 173°; O5-C6-C7-C8 143°	1.03

N[C@H](CC=O)C[N+](=O)[O-]:

conformer	shape	energy above the lowest (kcal/mol)
1	H10-N1-C2-C3 -172°; N1-C2-C3-C4 169°; C2-C3-C4-O5 -8°; N1-C2-C6-N7 69°; C2-C6-N7-O8 -82°	0.00
2	H10-N1-C2-C3 -62°; N1-C2-C3-C4 66°; C2-C3-C4-O5 -3°; N1-C2-C6-N7 -175°; C2-C6-N7-O8 78°; hydrogen bond N1-H···O5 2.28 Å	0.24
3	H10-N1-C2-C3 62°; N1-C2-C3-C4 65°; C2-C3-C4-O5 2°; N1-C2-C6-N7 80°; C2-C6-N7-O8 -62°	0.29
4	H10-N1-C2-C3 68°; N1-C2-C3-C4 171°; C2-C3-C4-O5 -8°; N1-C2-C6-N7 76°; C2-C6-N7-O8 -76°	0.73
5	H10-N1-C2-C3 -69°; N1-C2-C3-C4 67°; C2-C3-C4-O5 0°; N1-C2-C6-N7 52°; C2-C6-N7-O8 76°	0.74

NC/N=C\O:

conformer	shape	energy above the lowest (kcal/mol)
1	H6-N1-C2-N3 -71°; N1-C2-N3-C4 -39°; N3-C4-O5-H11 12°; hydrogen bond O5-H···N1 1.80 Å	0.00
2	H6-N1-C2-N3 -59°; N1-C2-N3-C4 -180°; N3-C4-O5-H11 0°	4.10
3	H6-N1-C2-N3 58°; N1-C2-N3-C4 -180°; N3-C4-O5-H11 -180°	4.31
4	H6-N1-C2-N3 167°; N1-C2-N3-C4 168°; N3-C4-O5-H11 -1°	6.55

O=N[C@H](CCCO)c1ccc(F)cc1:

conformer	shape	energy above the lowest (kcal/mol)
1	O1-N2-C3-C4 -115°; N2-C3-C4-C5 -174°; C3-C4-C5-C6 -58°; C4-C5-C6-O7 -55°; C5-C6-O7-H22 -178°	0.00
2	O1-N2-C3-C4 -110°; N2-C3-C4-C5 -178°; C3-C4-C5-C6 -74°; C4-C5-C6-O7 69°; C5-C6-O7-H22 -180°	0.00
3	O1-N2-C3-C4 -113°; N2-C3-C4-C5 62°; C3-C4-C5-C6 56°; C4-C5-C6-O7 53°; C5-C6-O7-H22 177°	0.02
4	O1-N2-C3-C4 -118°; N2-C3-C4-C5 67°; C3-C4-C5-C6 -180°; C4-C5-C6-O7 -61°; C5-C6-O7-H22 -179°	0.07
5	O1-N2-C3-C4 13°; N2-C3-C4-C5 176°; C3-C4-C5-C6 -175°; C4-C5-C6-O7 64°; C5-C6-O7-H22 180°	0.65